# Calculated geometry of C#C[C@H]1C[C@@H](B(O)OC#N)CC[C@@H]1Sc1nn[nH]c1CO, C12H15BN4O3S (gas phase, Å, at the energy minimum)

Rotational constants (GHz): 0.526, 0.144, 0.127

36
C#C[C@H]1C[C@@H](B(O)OC#N)CC[C@@H]1Sc1nn[nH]c1CO
C 0.6484 -1.9784 2.7168
C 0.1581 0.0968 -2.2753
C 0.3586 0.4764 0.2079
S 0.8712 1.6602 1.5037
H -0.3525 -3.7515 -3.9094
C -0.6548 2.4404 1.8179
O -0.1759 -3.2515 -3.1086
C 1.1572 -0.8257 0.3634
H 2.2236 -0.5845 0.2901
H 2.0462 -0.9054 -2.2682
C 0.9050 -1.4459 1.6652
B 0.6121 -2.1800 -3.2957
N -2.5744 2.9658 2.5901
H -0.2447 -2.1101 -0.6400
N -2.2448 3.9074 1.6829
H 0.3117 0.5648 -3.2489
H 0.4404 -2.4347 3.6533
C -1.6792 0.8299 3.6097
H -0.6948 0.2530 0.3937
N -1.0764 3.5910 1.2127
C 1.8204 -0.9917 -4.9271
H -3.4451 3.0491 3.0857
N 2.5187 -0.1176 -5.2300
H 1.3984 -2.7106 -0.6466
C 0.9941 -1.1934 -2.1483
H -1.8398 -0.0637 2.9984
H 1.5753 1.3872 -1.2995
C 0.5320 1.0849 -1.1767
C 0.7983 -1.8078 -0.7629
O 1.0414 -1.9769 -4.6291
C -1.6175 2.0271 2.7131
H -0.9048 -0.1536 -2.1985
O -0.5267 0.6900 4.4067
H -2.5239 0.9225 4.2911
H 0.2154 0.5453 3.8069
H -0.0710 1.9909 -1.2445